Geometry (computed, isolated molecules, Å, at the energy minimum):

CP(C)Cc1ccccc1, C9H13P:

23
CP(C)Cc1ccccc1 C9H13P
C 1.21 2.21 -0.30
P 0.74 1.81 1.43
C 1.86 0.38 1.70
C -0.89 0.95 1.17
C -0.93 -0.15 0.16
C -0.66 -1.47 0.53
C -0.66 -2.49 -0.41
C -0.94 -2.22 -1.74
C -1.22 -0.91 -2.12
C -1.22 0.11 -1.18
H 2.22 2.63 -0.29
H 1.19 1.34 -0.96
H 0.54 2.97 -0.70
H 1.62 -0.10 2.65
H 1.79 -0.36 0.90
H 2.88 0.75 1.75
H -1.19 0.59 2.15
H -1.60 1.74 0.90
H -0.44 -1.70 1.57
H -0.45 -3.51 -0.10
H -0.95 -3.01 -2.47
H -1.45 -0.68 -3.16
H -1.45 1.12 -1.48

Rotational constants (GHz): 2.179, 0.741, 0.667

C1CC[C@@H]2C[C@H]3SCSC[C@]23CC1, C11H18S2:

31
C1CC[C@@H]2C[C@H]3SCSC[C@]23CC1 C11H18S2
C -1.71 1.86 0.57
C -0.26 2.40 0.57
C 0.78 1.56 1.34
C 0.32 0.13 1.28
C 1.05 -1.17 1.74
C 1.05 -1.62 0.28
S 0.73 -3.24 -0.42
C 1.33 -2.67 -2.04
S 0.55 -1.19 -2.76
C 0.69 0.08 -1.44
C 0.10 -0.48 -0.15
C -1.40 -0.66 -0.28
C -2.07 0.72 -0.41
H -2.00 1.60 1.59
H -2.35 2.70 0.29
H 0.07 2.52 -0.47
H -0.27 3.41 0.99
H 0.84 1.89 2.38
H 1.78 1.69 0.90
H -0.65 0.12 1.77
H 0.43 -1.75 2.41
H 2.04 -1.07 2.18
H 2.04 -1.36 -0.11
H 1.13 -3.46 -2.77
H 2.40 -2.52 -1.96
H 0.15 0.92 -1.87
H 1.73 0.37 -1.32
H -1.78 -1.19 0.60
H -1.67 -1.26 -1.15
H -1.90 1.09 -1.42
H -3.15 0.58 -0.34

Rotational constants (GHz): 1.050, 0.511, 0.433

ClC[C@@H](Oc1ccccc1)c1ccccc1, C14H13ClO:

29
ClC[C@@H](Oc1ccccc1)c1ccccc1 C14H13ClO
Cl -0.80 -3.10 2.65
C 0.15 -1.61 2.47
C 0.13 -1.10 1.04
O -1.21 -0.71 0.79
C -1.58 -0.50 -0.51
C -0.72 -0.53 -1.60
C -1.23 -0.30 -2.88
C -2.57 -0.03 -3.07
C -3.43 0.00 -1.97
C -2.94 -0.23 -0.70
C 1.11 0.04 0.90
C 2.45 -0.24 0.60
C 3.38 0.79 0.51
C 2.98 2.10 0.72
C 1.65 2.38 1.02
C 0.72 1.35 1.11
H 1.17 -1.83 2.77
H -0.28 -0.86 3.13
H 0.41 -1.92 0.37
H 0.34 -0.71 -1.47
H -0.55 -0.32 -3.72
H -2.95 0.15 -4.07
H -4.48 0.20 -2.11
H -3.59 -0.22 0.17
H 2.75 -1.27 0.43
H 4.41 0.56 0.28
H 3.69 2.91 0.65
H 1.33 3.40 1.18
H -0.32 1.57 1.33

Rotational constants (GHz): 0.510, 0.390, 0.253

C=CC[C@@H]1NC(=O)[C@@H]1C(F)(F)F, C7H8F3NO:

20
C=CC[C@@H]1NC(=O)[C@@H]1C(F)(F)F C7H8F3NO
C 2.75 -0.21 1.43
C 1.98 -0.95 0.64
C 0.48 -0.85 0.59
C 0.05 -0.28 -0.75
N 0.42 1.13 -0.96
C -0.84 1.59 -1.18
O -1.30 2.67 -1.44
C -1.42 0.17 -0.99
C -2.43 0.01 0.11
F -2.08 0.66 1.23
F -2.58 -1.29 0.44
F -3.62 0.47 -0.26
H 2.32 0.51 2.11
H 3.82 -0.31 1.42
H 2.44 -1.67 -0.04
H 0.13 -0.22 1.40
H 0.03 -1.84 0.70
H 0.40 -0.92 -1.56
H 1.31 1.59 -0.99
H -1.86 -0.24 -1.90

Rotational constants (GHz): 1.379, 0.695, 0.540